# Calculated proton affinities of C=Cc1ccncc1C=C (isolated molecules, 298.15 K, machine-learned potential, ±2 kJ/mol)

{"ion_formed": "C=Cc1cc[nH+]cc1C=C", "atom": "N", "proton_affinity_kj_per_mol": 955.1}